Distorted molecules, computed positions (Å) and forces (eV/Å, ±0.009). Atoms in the order of the SMILES, hydrogens last

## N#CC(=O)CC(=O)c1ccc(N)cc1

Energy above the relaxed shape: 6.177 eV

22
positions, forces
N -3.961 -3.137 -0.698 1.165 5.928 4.838
C -3.777 -2.160 0.062 -1.267 -5.755 -5.658
C -3.610 -0.884 0.948 15.000 -10.446 -10.169
O -4.437 -0.542 1.486 -17.067 8.485 10.641
C -2.214 -0.717 1.238 6.768 -1.318 -3.841
C -1.417 -0.049 -0.098 -8.742 -1.855 -2.353
O -2.406 0.033 -1.076 5.935 0.447 3.951
C -0.035 0.306 -0.131 -3.923 0.973 -5.755
C 0.374 0.853 -1.398 0.005 0.286 -0.230
C 1.754 1.109 -1.496 -5.332 -0.414 -3.246
C 2.524 0.770 -0.445 7.647 4.502 -5.222
N 3.861 1.280 -0.580 -2.101 -0.302 0.093
C 2.147 0.392 0.686 -1.395 -2.450 8.396
C 0.808 0.069 0.813 1.872 -1.981 7.172
H -1.470 -1.699 1.375 -2.635 2.350 0.336
H -2.033 0.094 1.814 0.426 1.851 3.132
H -0.471 1.036 -2.193 2.091 -0.309 1.599
H 2.021 1.501 -2.468 0.939 0.084 0.333
H 4.605 1.027 0.006 0.634 -0.611 0.720
H 4.086 1.515 -1.500 0.685 0.284 -1.147
H 2.869 0.478 1.578 -1.375 -0.666 -1.482
H 0.442 -0.365 1.842 0.669 0.918 -2.111

## C#Cc1ccc(C(=O)OO)cc1

Energy above the relaxed shape: 1.611 eV

18
positions, forces
C -0.867 3.897 -2.017 0.790 -3.790 2.112
C -0.646 2.830 -1.431 0.178 1.878 -0.688
C -0.306 1.596 -0.732 -0.136 1.724 -1.693
C 0.991 1.264 -0.407 2.813 2.519 1.073
C 1.367 0.120 0.236 -6.766 -1.132 -0.688
C 0.193 -0.767 0.456 4.281 -0.582 0.761
C 0.578 -2.056 1.108 2.626 -1.419 0.388
O 1.743 -2.414 1.433 -2.776 1.064 -0.486
O -0.438 -2.906 1.259 -0.968 1.448 -0.544
O -0.130 -4.113 1.865 4.119 -0.583 1.464
C -1.064 -0.489 0.013 1.719 -1.305 0.907
C -1.279 0.677 -0.567 -5.068 2.095 -2.511
H -1.042 4.823 -2.423 -0.338 1.380 -0.746
H 1.737 2.089 -0.416 -0.495 -0.706 -0.609
H 2.267 -0.146 0.602 2.811 -0.622 0.921
H 0.948 -3.977 2.128 -3.536 -0.067 -1.189
H -1.797 -1.201 0.025 -1.727 -1.690 0.432
H -2.362 0.875 -1.014 2.475 -0.212 1.095

## N#Cc1ccc(C2=C[C@H]2S)cc1

Energy above the relaxed shape: 0.523 eV

19
positions, forces
N -4.755 1.971 0.556 -6.807 2.572 0.679
C -3.729 1.577 0.457 8.195 -3.007 -0.825
C -2.334 1.073 0.313 -2.434 2.266 2.620
C -1.403 1.399 1.335 -1.204 -0.119 -0.406
C -0.150 0.909 1.232 1.902 -0.002 0.194
C 0.241 0.133 0.125 1.133 0.061 0.083
C 1.620 -0.365 -0.037 -0.992 0.446 0.846
C 2.829 -0.577 0.411 -0.660 0.509 -0.002
C 2.476 -1.190 -0.899 -0.311 -1.116 1.067
S 2.128 -2.968 -1.004 0.574 -0.084 -0.163
C -0.682 -0.109 -0.852 -0.347 -1.529 -1.702
C -2.007 0.347 -0.750 1.049 -1.640 -2.377
H -1.707 1.992 2.179 -0.087 0.122 0.048
H 0.624 1.172 1.952 -0.330 -0.137 0.031
H 3.554 -0.407 1.176 0.258 -0.138 0.066
H 2.849 -0.792 -1.782 0.646 0.593 -1.568
H 3.416 -3.346 -1.221 -0.531 0.097 0.072
H -0.404 -0.778 -1.709 -0.238 0.879 0.839
H -2.709 0.090 -1.550 0.179 0.226 0.497

## CC(=O)C[C@H](Cl)Cc1ccc([N+](=O)[O-])cc1

Energy above the relaxed shape: 5.983 eV

28
positions, forces
C -1.478 -2.496 1.647 -4.565 3.813 0.701
C -1.134 -1.077 2.211 1.875 -0.289 2.172
O -0.348 -0.937 3.233 -3.348 -0.256 -4.162
C -1.699 0.058 1.339 -2.537 2.062 5.698
C -1.109 1.454 1.790 3.040 -3.800 -16.723
Cl -2.009 2.728 0.753 0.517 -0.675 0.958
C 0.451 1.482 1.378 -5.822 3.109 -2.151
C 0.686 0.992 0.021 3.268 0.194 0.698
C 1.443 -0.224 0.027 -3.038 -1.235 1.479
C 1.545 -0.731 -1.202 2.614 -5.198 -7.488
C 1.412 -0.106 -2.463 -1.706 5.160 2.759
N 1.748 -0.534 -3.830 0.185 -5.258 4.183
O 2.164 -1.745 -3.920 -0.426 2.493 -0.232
O 1.468 0.193 -4.696 -0.183 1.894 -3.163
C 0.876 1.308 -2.347 3.276 -5.572 -3.849
C 0.681 1.818 -1.154 -2.149 -0.215 2.739
H -1.232 -3.103 2.413 1.039 -2.621 1.865
H -0.985 -2.559 0.747 1.160 -0.725 -1.947
H -2.686 -2.581 1.455 3.035 0.314 0.371
H -2.880 0.214 1.596 2.525 -0.894 -0.385
H -1.719 -0.272 0.376 0.501 -0.184 -2.920
H -1.279 1.602 2.633 -2.540 2.617 13.328
H 0.799 0.886 2.057 2.775 -3.157 3.841
H 0.633 2.497 1.523 1.202 1.600 0.208
H 1.455 -1.122 0.814 0.113 2.917 -0.931
H 1.839 -1.815 -1.575 -0.142 1.585 2.097
H 0.871 1.714 -3.333 -0.558 1.294 -0.040
H 0.169 2.744 -1.200 -0.106 1.028 0.889

## C=CCC(=C=O)c1ccc(C)cc1

Energy above the relaxed shape: 1.610 eV

25
positions, forces
C -1.552 0.197 -2.826 -4.351 -2.384 0.132
C -0.524 0.881 -3.165 4.421 0.951 1.259
C 0.894 0.609 -2.536 -0.045 0.134 -1.316
C 0.980 -0.463 -1.477 0.956 -1.456 -2.542
C 1.481 -1.618 -1.892 1.599 -3.993 -1.772
O 1.926 -2.682 -2.292 -1.604 3.984 1.552
C 0.612 -0.366 -0.134 -2.507 2.617 3.421
C 0.771 -1.424 0.861 -1.925 6.158 -1.234
C 0.364 -1.167 2.122 -1.367 2.758 -0.276
C -0.272 0.059 2.534 0.864 -1.267 -0.349
C -0.741 0.269 3.916 3.296 -1.225 1.010
C -0.416 1.054 1.633 -0.055 0.256 -2.677
C -0.074 0.905 0.265 2.026 -3.773 1.373
H -1.529 -0.733 -2.192 0.222 1.304 -0.542
H -2.568 0.427 -3.269 1.306 -0.279 0.582
H -0.482 1.742 -3.792 -0.516 0.370 -0.474
H 1.576 0.363 -3.415 -0.639 0.233 1.177
H 1.315 1.503 -2.053 -0.297 0.087 -0.448
H 1.202 -2.267 0.602 2.026 -4.080 -1.137
H 0.480 -1.913 2.793 0.283 -2.177 2.324
H -1.205 -0.617 4.217 -1.277 -1.169 0.707
H -1.313 1.118 4.107 -0.944 1.285 0.017
H 0.178 0.282 4.583 -0.978 0.343 -0.524
H -0.905 1.953 1.902 -0.354 0.793 0.409
H -0.225 1.693 -0.422 -0.142 0.527 -0.670

## CP(C)/C=C/C=C/C=C/Br

Energy above the relaxed shape: 3.111 eV

22
positions, forces
C 1.434 1.457 3.024 -2.160 -8.610 8.073
P 1.553 -0.117 2.159 0.378 -0.322 -1.170
C 3.285 0.093 1.602 2.628 2.378 -0.022
C 0.682 0.347 0.557 2.063 0.675 2.547
C -0.265 -0.452 0.094 0.808 -0.643 0.009
C -0.906 -0.101 -1.113 -0.658 0.044 -1.113
C -1.792 -0.902 -1.708 -2.093 -2.603 2.716
C -2.728 -0.565 -2.707 6.827 7.570 -1.533
C -3.513 -1.342 -3.266 -5.828 -5.352 -2.288
Br -4.554 -1.016 -4.888 0.769 -0.155 1.203
H 2.111 1.405 4.035 -1.561 -0.280 -2.196
H 1.790 2.176 2.599 3.091 8.430 -5.241
H 0.412 1.403 3.388 -0.135 1.143 -0.080
H 4.059 0.088 2.494 -1.753 0.050 -1.440
H 3.660 -0.706 0.941 -0.381 0.434 -0.003
H 3.472 1.215 1.064 -0.525 -3.038 1.231
H 1.033 1.310 0.143 -0.625 -0.571 -0.221
H -0.414 -1.426 0.586 -0.293 0.602 -0.314
H -0.659 0.859 -1.566 -0.110 -0.118 0.142
H -2.140 -1.887 -1.195 1.216 1.498 -0.534
H -2.292 0.405 -3.313 -1.737 -1.960 1.382
H -3.782 -2.289 -2.717 0.081 0.827 -1.148